Bonds broken and formed (computed, isolated molecules, 298.15 K, bond dissociation enthalpies in kcal/mol, ±0.5 kcal/mol):

FC(F)c1nnon1 + N → Nc1nnon1 + FCF
Broken: C-C in FC(F)c1nnon1 111.3, N-H in N 107.2
Formed: C-N in Nc1nnon1 118.0, C-H in FCF 101.6
ΔH = 218.5 - 219.6 = -1.1 kcal/mol